# Isomers, calculated (isolated molecules, 298.15 K)

## C8H15NO3S2 (±0.2 kcal/mol)

isomer: ΔH relative to the lowest isomer listed (kcal/mol)
C[C@@]1(C(N)=O)CC[C@@H](S(C)(=O)=O)CS1: 3.4
C[C@@]1(C(N)=O)CC[C@H](S(C)(=O)=O)CS1: 0.0

## C14H13ClSi (±0.7 kcal/mol)

[SiH3]c1cccc(/C=C/c2ccc(Cl)cc2)c1: 0.9
[SiH3]/C=C/c1cccc(-c2ccc(Cl)cc2)c1: 0.0

## C10H12BrNO (±0.6 kcal/mol)

Br[C@@H](CC[C@H]1CO1)c1ccncc1: 45.1
CO/C(Cc1ccccc1)=N/CBr: 28.0
CC(=O)N[C@@H](Br)Cc1ccccc1: 0.0